Computed geometry (gas phase, Å, at the energy minimum)

N=C(COC(F)(F)F)c1ccncc1, C8H7F3N2O:

Rotational constants (GHz): 1.943, 0.287, 0.261

21
N=C(COC(F)(F)F)c1ccncc1
C -1.427 -2.674 -1.855
C -0.995 -1.370 0.479
C 0.583 1.056 0.671
O 1.375 2.225 0.478
N 0.874 0.836 -1.762
H -0.866 -0.903 1.445
H 1.093 0.373 1.352
N -1.973 -3.190 -0.746
F 2.373 3.963 1.269
C -1.750 -2.535 0.392
F 2.294 2.199 2.504
C 1.634 2.923 1.595
C 0.387 0.397 -0.673
H -0.382 1.331 1.100
C -0.660 -1.520 -1.876
H -1.618 -3.217 -2.771
H 1.407 1.687 -1.596
F 0.520 3.362 2.188
C -0.432 -0.842 -0.680
H -2.196 -2.959 1.282
H -0.241 -1.141 -2.795

N[C@H](C=O)/C=C\CCl, C5H8ClNO:

Rotational constants (GHz): 2.768, 0.923, 0.756

16
N[C@H](C=O)/C=C\CCl
C -1.302 1.066 -1.436
H 0.702 -2.065 1.982
H 0.747 1.294 1.366
N 0.182 -1.198 1.930
H -1.768 0.114 -1.206
C 1.536 -1.122 -0.082
O 2.262 -1.958 0.393
Cl -0.310 0.785 -2.914
C -0.468 1.583 -0.314
H -2.067 1.778 -1.726
C 0.177 0.822 0.575
H -0.381 2.659 -0.238
H -0.769 -1.363 2.222
C 0.241 -0.677 0.581
H -0.536 -1.078 -0.087
H 1.754 -0.639 -1.048

CCCC(=O)N(C)Cc1ccc(F)cc1, C12H16FNO:

Rotational constants (GHz): 1.448, 0.258, 0.240

31
CCCC(=O)N(C)Cc1ccc(F)cc1
C -0.110 -0.088 -2.399
H -1.678 -1.151 -0.416
C -0.629 1.564 1.214
H -0.605 2.279 0.390
C 2.088 -1.647 2.551
H 2.005 0.347 1.725
H -1.909 2.993 -3.894
H 1.795 -3.491 3.651
O 0.365 -1.799 0.393
H 2.926 -1.321 3.169
H -1.537 1.736 1.795
H 2.502 -2.144 1.675
C -1.169 0.493 -1.695
H -2.534 0.357 -0.052
C 0.297 0.430 -3.621
H 0.230 1.752 1.847
H 1.109 -0.008 -4.182
C 0.325 -0.733 0.993
C 1.220 -2.622 3.334
C -1.812 1.602 -2.236
N -0.606 0.215 0.690
H 0.795 0.028 2.952
H 0.390 -0.950 -1.978
F 0.021 2.037 -5.311
H -2.637 2.056 -1.702
C -1.577 -0.071 -0.358
C 1.317 -0.414 2.102
C -0.369 1.534 -4.127
C -1.418 2.135 -3.461
H 0.813 -2.148 4.229
H 0.391 -2.972 2.722

CCC(C)(C)C(C)C, C8H18:

Rotational constants (GHz): 2.268, 1.654, 1.389

26
CCC(C)(C)C(C)C
C -0.166 -1.720 -0.758
C -0.500 0.151 0.894
H -1.714 1.478 -1.248
H -1.659 0.067 -2.301
H -1.245 -1.712 -0.916
H -1.124 -0.405 2.882
H 0.863 0.194 -2.299
C -0.445 -0.771 2.111
H -0.277 2.297 0.528
H 1.968 -1.215 0.887
H 0.791 1.553 -1.210
C 0.278 0.628 -1.483
H 2.264 0.450 0.374
H 0.876 1.636 1.687
H 2.388 -0.868 -0.785
H 0.311 -2.006 -1.697
H -1.049 1.614 -2.868
H -0.739 -1.791 1.872
C -0.153 1.573 1.331
H -1.538 0.157 0.547
C 0.350 -0.354 -0.299
C -1.116 0.962 -1.998
H 0.555 -0.796 2.545
H 0.058 -2.497 -0.028
H -0.801 1.877 2.154
C 1.826 -0.502 0.075

c1cc(CC2CCC2)cc([C@H]2CO2)c1, C13H16O:

Rotational constants (GHz): 1.091, 0.405, 0.327

30
c1cc(CC2CCC2)cc([C@H]2CO2)c1
C -0.857 0.731 0.726
H 0.027 1.444 -2.410
H -2.914 0.369 3.430
C 1.310 -0.137 -1.730
C -3.004 -0.350 0.848
C 2.684 0.154 -2.374
H -0.917 -0.289 4.795
C -1.933 0.270 1.483
C 3.282 -0.949 -1.472
H 2.780 0.050 -3.453
H 0.895 1.800 -0.921
H 3.262 -1.917 -1.970
H 0.795 -0.917 -2.295
C -1.937 0.416 2.960
H 1.631 -1.663 -0.078
C -1.909 -0.066 -1.278
O -1.071 1.404 3.519
C 0.358 1.016 -1.461
C -2.988 -0.520 -0.533
H -0.044 1.242 1.228
H -1.904 -0.192 -2.353
H 3.043 1.140 -2.075
H 4.271 -0.785 -1.052
H 2.259 -0.032 0.231
H -3.823 -0.999 -1.026
C 2.061 -0.778 -0.541
C -0.831 0.570 -0.656
H -3.850 -0.694 1.429
C -0.777 0.031 3.770
H 0.100 -0.348 3.260

FC(F)(F)c1cccc(CCc2nncc3cnncc23)c1, C15H11F3N4:

Rotational constants (GHz): 0.378, 0.285, 0.245

33
FC(F)(F)c1cccc(CCc2nncc3cnncc23)c1
C 1.084 0.589 2.351
H 1.630 1.318 2.950
C -2.469 -2.177 0.476
H -0.704 0.773 3.548
C -1.228 -0.147 1.723
N -2.051 -2.329 1.707
C 2.069 0.847 -1.833
F 1.920 -1.408 -3.368
C -2.312 -0.975 -0.251
F 0.345 -2.081 -2.060
C 1.738 -0.370 -1.257
H 1.294 -0.401 2.756
H -0.654 1.873 2.168
H 1.914 2.774 0.951
H -1.038 2.141 0.044
C -2.728 -0.767 -1.588
C -0.427 0.859 2.499
H 1.215 -1.426 0.537
H 2.262 0.913 -2.893
H 2.409 2.931 -1.460
F 2.388 -2.599 -1.636
C -1.679 0.081 0.390
C 2.145 1.978 -1.025
C 1.475 -0.467 0.107
H -3.219 -1.557 -2.142
N -1.933 1.400 -1.609
H -2.950 -3.039 0.030
N -2.548 0.356 -2.236
C 1.520 0.665 0.915
C 1.868 1.886 0.333
C -1.524 1.269 -0.370
C 1.606 -1.611 -2.089
N -1.418 -1.298 2.332